Computed conformers (gas phase, atoms numbered as in the SMILES, hydrogens last, machine-learned potential, ±0.4 kJ/mol):

C(=N\[C@@]12CCC[C@H]1COC2)/c1ccc2nccnc2c1

conformer	shape	ΔE (kJ/mol)
1	C1-N2-C3-C4 152°; N2-C1-C11-C12 2°	0.0
2	C1-N2-C3-C4 74°; N2-C1-C11-C12 -3°	4.5
3	C1-N2-C3-C4 151°; N2-C1-C11-C12 -177°	5.0
4	C1-N2-C3-C4 76°; N2-C1-C11-C12 179°	9.9
5	C1-N2-C3-C4 9°; N2-C1-C11-C12 176°	11.2

C(=N\[C@@]12CCC[C@@H]1N2)/c1cccc2nc[nH]c12

conformer	shape	ΔE (kJ/mol)
1	C1-N2-C3-C4 139°; N2-C1-C9-C10 180°; hydrogen bond N16-H···N2 2.27 Å	0.0
2	C1-N2-C3-C4 9°; N2-C1-C9-C10 -178°; hydrogen bond N16-H···N2 2.29 Å	2.2
3	C1-N2-C3-C4 -106°; N2-C1-C9-C10 180°; hydrogen bond N16-H···N2 2.28 Å	13.5
4	C1-N2-C3-C4 140°; N2-C1-C9-C10 1°	25.8

C(=N/[C@@]12CCCC[C@@H]1N[C@@H]1C[C@@H]12)/[C@@H]1CCCOC1

conformer	shape	ΔE (kJ/mol)
1	C1-N2-C3-C4 33°; N2-C1-C13-C14 -164°	0.0
2	C1-N2-C3-C4 177°; N2-C1-C13-C14 -118°	6.1
3	C1-N2-C3-C4 102°; N2-C1-C13-C14 -72°	7.0
4	C1-N2-C3-C4 73°; N2-C1-C13-C14 -120°	7.9
5	C1-N2-C3-C4 70°; N2-C1-C13-C14 -116°	11.0

C(=N/[C@@]12CCCC[C@@H]1NCNC2)/c1cccs1

conformer	shape	ΔE (kJ/mol)
1	C1-N2-C3-C4 44°; N2-C1-C13-C14 76°; N2 on C3 axial; C12 on C3 equatorial; N9 on C8 axial; N2 on C3 equatorial; C4 on C3 axial; C7 on C8 equatorial	0.0
2	C1-N2-C3-C4 -62°; N2-C1-C13-C14 -1°; N2 on C3 equatorial; C12 on C3 axial; N9 on C8 equatorial; N2 on C3 axial; C4 on C3 equatorial; C7 on C8 axial	3.2
3	C1-N2-C3-C4 44°; N2-C1-C13-C14 72°; N2 on C3 equatorial; C12 on C3 axial; N9 on C8 equatorial; N2 on C3 axial; C4 on C3 equatorial; C7 on C8 axial	4.1
4	C1-N2-C3-C4 -82°; N2-C1-C13-C14 73°; N2 on C3 equatorial; C12 on C3 axial; N9 on C8 equatorial; N2 on C3 axial; C4 on C3 equatorial; C7 on C8 axial	5.6
5	C1-N2-C3-C4 -88°; N2-C1-C13-C14 -105°; N2 on C3 equatorial; C12 on C3 axial; N9 on C8 equatorial; N2 on C3 axial; C4 on C3 equatorial; C7 on C8 axial	10.9